**Calculated heats of reaction (gas phase, 298.15 K, machine-learned potential, ±3 kJ/mol)**

reaction: type, heat of reaction (kJ/mol), ΔG (kJ/mol)
- CC(C)CNS(=O)(=O)CF + methane (C) -> isobutane (CC(C)C) + CNS(=O)(=O)CF: exchange of groups with methane, 20.5, 13.4
- C=C(c1ccc(N)cc1)C1CO1 + chlorine (ClCl) -> C=C(c1ccc(N)cc1)C1OC1Cl + hydrogen chloride (Cl): chlorination of a saturated carbon, -131.8, -129.0
- CC(=O)NCC(N)O -> CC(=O)NC=CN + water (O): loss of water, 49.7, 3.0
- C#CC1CCC([N+](=O)[O-])C1 + hydrogen ([H][H]) -> C=CC1CCC([N+](=O)[O-])C1: hydrogenation of the C#C bond to C=C, -170.5, -134.0